## Calculated reaction enthalpies from bond strengths (gas phase, 298.15 K, bond dissociation enthalpies in kcal/mol, ±0.5 kcal/mol)

O=S(=O)(O)CCCO + O → OCO + CCS(=O)(=O)O; broken C-C in O=S(=O)(O)CCCO 92.2, O-H in O 118.6; formed C-O in OCO 98.7, C-H in CCS(=O)(=O)O 102.2; ΔH 210.8 - 200.9 = 9.9 kcal/mol

O=S(=O)(O)CCCl + F → O=S(=O)(O)CCF + Cl; broken C-Cl in O=S(=O)(O)CCCl 83.6, F-H in F 136.3; formed C-F in O=S(=O)(O)CCF 112.2, Cl-H in Cl 103.0; ΔH 219.9 - 215.2 = 4.7 kcal/mol